Calculated positions (Å), a relaxed molecule. Atoms in the order of the SMILES, hydrogens last

CC(C)[C@@H]1COOC[C@H]2CCC[C@@]21Cl

{"atoms": ["C", "C", "C", "C", "C", "O", "O", "C", "C", "C", "C", "C", "C", "Cl", "H", "H", "H", "H", "H", "H", "H", "H", "H", "H", "H", "H", "H", "H", "H", "H", "H", "H", "H"],
 "positions": [[1.073, -2.722, -0.172], [1.043, -1.335, 0.467], [1.897, -1.356, 1.734], [-0.381, -0.789, 0.787], [-1.51, -1.628, 0.201], [-1.61, -1.528, -1.219], [-2.529, -0.43, -1.451], [-1.794, 0.702, -1.881], [-0.513, 0.977, -1.111], [-0.055, 2.447, -1.271], [0.411, 2.91, 0.124], [0.59, 1.617, 0.915], [-0.52, 0.697, 0.402], [-2.065, 1.334, 1.127], [0.501, -2.763, -1.096], [2.105, -2.989, -0.4], [0.684, -3.484, 0.506], [1.52, -0.662, -0.249], [2.92, -1.655, 1.51], [1.486, -2.076, 2.445], [1.925, -0.385, 2.227], [-0.514, -0.839, 1.873], [-2.469, -1.341, 0.628], [-1.346, -2.685, 0.404], [-1.559, 0.622, -2.947], [-2.507, 1.515, -1.738], [0.261, 0.323, -1.516], [0.75, 2.516, -2.0], [-0.871, 3.072, -1.635], [-0.352, 3.527, 0.591], [1.33, 3.49, 0.083], [0.543, 1.748, 1.996], [1.554, 1.171, 0.665]]}